# Computed electron affinities of radicals (isolated molecules, 298.15 K, ±0.5 kcal/mol)

{"radical": "[C]#CC(O)CC(=O)CBr", "anion": "[C-]#CC(O)CC(=O)CBr", "electron_affinity_kcal_per_mol": 83.5}
{"radical": "C#CC([O])CC(=O)CBr", "anion": "C#CC([O-])CC(=O)CBr", "electron_affinity_kcal_per_mol": 70.2}
{"radical": "C#CC(O)[CH]C(=O)CBr", "anion": "C#CC(O)[CH-]C(=O)CBr", "electron_affinity_kcal_per_mol": 64.9}
{"radical": "C#CC(O)CC(=O)[CH]Br", "anion": "C#CC(O)CC(=O)[CH-]Br", "electron_affinity_kcal_per_mol": 60.4}
{"radical": "[C]#CC(O)CC(=O)CC#N", "anion": "[C-]#CC(O)CC(=O)CC#N", "electron_affinity_kcal_per_mol": 90.2}
{"radical": "C#CC([O])CC(=O)CC#N", "anion": "C#CC([O-])CC(=O)CC#N", "electron_affinity_kcal_per_mol": 75.7}
{"radical": "C#CC(O)[CH]C(=O)CC#N", "anion": "C#CC(O)[CH-]C(=O)CC#N", "electron_affinity_kcal_per_mol": 68.8}
{"radical": "C#CC(O)CC(=O)[CH]C#N", "anion": "C#CC(O)CC(=O)[CH-]C#N", "electron_affinity_kcal_per_mol": 78.6}
{"radical": "[C]#CCC(=O)CC(O)CC#C", "anion": "[C-]#CCC(=O)CC(O)CC#C", "electron_affinity_kcal_per_mol": 80.7}
{"radical": "C#C[CH]C(=O)CC(O)CC#C", "anion": "C#C[CH-]C(=O)CC(O)CC#C", "electron_affinity_kcal_per_mol": 58.9}
{"radical": "C#CCC(=O)[CH]C(O)CC#C", "anion": "C#CCC(=O)[CH-]C(O)CC#C", "electron_affinity_kcal_per_mol": 59.3}
{"radical": "C#CCC(=O)CC([O])CC#C", "anion": "C#CCC(=O)CC([O-])CC#C", "electron_affinity_kcal_per_mol": 67.5}
{"radical": "[C]#CCC(O)CC(=O)CC#C", "anion": "[C-]#CCC(O)CC(=O)CC#C", "electron_affinity_kcal_per_mol": 77.9}
{"radical": "[C]#CCC(O)CC(=O)CC1CO1", "anion": "[C-]#CCC(O)CC(=O)CC1CO1", "electron_affinity_kcal_per_mol": 80.3}
{"radical": "C#CCC([O])CC(=O)CC1CO1", "anion": "C#CCC([O-])CC(=O)CC1CO1", "electron_affinity_kcal_per_mol": 64.4}
{"radical": "C#CCC(O)[CH]C(=O)CC1CO1", "anion": "C#CCC(O)[CH-]C(=O)CC1CO1", "electron_affinity_kcal_per_mol": 60.1}
{"radical": "C#CCC(O)CC(=O)[CH]C1CO1", "anion": "C#CCC(O)CC(=O)[CH-]C1CO1", "electron_affinity_kcal_per_mol": 60.6}